**Proton affinities, calculated (gas phase, 298.15 K, from a machine-learned potential, ±2 kJ/mol)**

C=Cc1ccc2cccc(C=O)c2c1:

ion formed	atom	proton affinity (kJ/mol)
C=Cc1ccc2cccc(C=[OH+])c2c1	O	866.2

CS(=O)(=O)C1(C(F)(F)F)CC(C(F)(F)F)c2ccnc(Cl)c2C1F:

ion formed	atom	proton affinity (kJ/mol)
CS(=O)(=O)C1(C(F)(F)F)CC(C(F)(F)F)c2cc[nH+]c(Cl)c2C1F	N	899.9
CS(=O)(=[OH+])C1(C(F)(F)F)CC(C(F)(F)F)c2ccnc(Cl)c2C1F	O	774.6

CC(=O)n1cccc1:

ion formed	atom	proton affinity (kJ/mol)
CC(=[OH+])n1cccc1	O	844.1

CS(=O)CN=CBr:

ion formed	atom	proton affinity (kJ/mol)
CS(=[OH+])CN=CBr	O	884.5
CS(=O)C[NH+]=CBr	N	878.3